**Computed electron affinities of radicals (gas phase, 298.15 K, ±0.5 kcal/mol)**

| radical | anion | electron affinity (kcal/mol) |
| --- | --- | --- |
| [CH2]S(=O)(=O)CNC(=O)C(N)Cl | [CH2-]S(=O)(=O)CNC(=O)C(N)Cl | 62.1 |
| CS(=O)(=O)[CH]NC(=O)C(N)Cl | CS(=O)(=O)[CH-]NC(=O)C(N)Cl | 52.5 |
| CS(=O)(=O)C[N]C(=O)C(N)Cl | CS(=O)(=O)C[N-]C(=O)C(N)Cl | 92.7 |
| CS(=O)(=O)CNC(=O)[C](N)Cl | CS(=O)(=O)CNC(=O)[C-](N)Cl | 44.1 |
| [CH2]S(=O)(=O)CNC(=O)C(N)N | [CH2-]S(=O)(=O)CNC(=O)C(N)N | 57.5 |
| CS(=O)(=O)[CH]NC(=O)C(N)N | CS(=O)(=O)[CH-]NC(=O)C(N)N | 45.6 |
| CS(=O)(=O)C[N]C(=O)C(N)N | CS(=O)(=O)C[N-]C(=O)C(N)N | 84.9 |
| CS(=O)(=O)CNC(=O)[C](N)N | CS(=O)(=O)CNC(=O)[C-](N)N | 32.8 |
| CS(=O)(=O)CNC(=O)C([NH])N | CS(=O)(=O)CNC(=O)C([NH-])N | 46.0 |
| [CH2]S(=O)(=O)CNC(=O)C(N)O | [CH2-]S(=O)(=O)CNC(=O)C(N)O | 61.0 |
| CS(=O)(=O)[CH]NC(=O)C(N)O | CS(=O)(=O)[CH-]NC(=O)C(N)O | 47.9 |
| CS(=O)(=O)C[N]C(=O)C(N)O | CS(=O)(=O)C[N-]C(=O)C(N)O | 91.4 |
| CS(=O)(=O)CNC(=O)[C](N)O | CS(=O)(=O)CNC(=O)[C-](N)O | 36.1 |
| CS(=O)(=O)CNC(=O)C([NH])O | CS(=O)(=O)CNC(=O)C([NH-])O | 53.8 |
| CS(=O)(=O)CNC(=O)C(N)[O] | CS(=O)(=O)CNC(=O)C(N)[O-] | 75.1 |
| [CH2]S(=O)(=O)CNC(=O)C(N)S | [CH2-]S(=O)(=O)CNC(=O)C(N)S | 59.5 |
| CS(=O)(=O)[CH]NC(=O)C(N)S | CS(=O)(=O)[CH-]NC(=O)C(N)S | 49.4 |
| CS(=O)(=O)C[N]C(=O)C(N)S | CS(=O)(=O)C[N-]C(=O)C(N)S | 90.9 |
| CS(=O)(=O)CNC(=O)[C](N)S | CS(=O)(=O)CNC(=O)[C-](N)S | 46.0 |
| CS(=O)(=O)CNC(=O)C(N)[S] | CS(=O)(=O)CNC(=O)C(N)[S-] | 73.4 |
| [CH2]S(=O)(=O)CNC(=O)C(N)S(C)(=O)=O | [CH2-]S(=O)(=O)CNC(=O)C(N)S(C)(=O)=O | 65.5 |
| CS(=O)(=O)[CH]NC(=O)C(N)S(C)(=O)=O | CS(=O)(=O)[CH-]NC(=O)C(N)S(C)(=O)=O | 56.0 |
| CS(=O)(=O)C[N]C(=O)C(N)S(C)(=O)=O | CS(=O)(=O)C[N-]C(=O)C(N)S(C)(=O)=O | 96.4 |
| CS(=O)(=O)CNC(=O)[C](N)S(C)(=O)=O | CS(=O)(=O)CNC(=O)[C-](N)S(C)(=O)=O | 59.2 |
| [CH2]S(=O)(=O)C(N)C(=O)NCS(C)(=O)=O | [CH2-]S(=O)(=O)C(N)C(=O)NCS(C)(=O)=O | 68.9 |
| [CH2]S(=O)(=O)CNC(=O)C(N)[N+](=O)[O-] | [CH2-]S(=O)(=O)CNC(=O)C(N)[N+](=O)[O-] | 63.5 |
| CS(=O)(=O)[CH]NC(=O)C(N)[N+](=O)[O-] | CS(=O)(=O)[CH-]NC(=O)C(N)[N+](=O)[O-] | 56.4 |
| CS(=O)(=O)C[N]C(=O)C(N)[N+](=O)[O-] | CS(=O)(=O)C[N-]C(=O)C(N)[N+](=O)[O-] | 98.9 |
| [CH2]S(=O)C(N)C(=O)NCc1ccc(C#N)cc1 | [CH2-]S(=O)C(N)C(=O)NCc1ccc(C#N)cc1 | 60.6 |
| CS(=O)[C](N)C(=O)NCc1ccc(C#N)cc1 | CS(=O)[C-](N)C(=O)NCc1ccc(C#N)cc1 | 48.6 |
| CS(=O)C(N)C(=O)[N]Cc1ccc(C#N)cc1 | CS(=O)C(N)C(=O)[N-]Cc1ccc(C#N)cc1 | 90.1 |
| [CH2]S(=O)C(N)C(=O)NCc1ccco1 | [CH2-]S(=O)C(N)C(=O)NCc1ccco1 | 51.4 |
| CS(=O)[C](N)C(=O)NCc1ccco1 | CS(=O)[C-](N)C(=O)NCc1ccco1 | 41.7 |
| CS(=O)C(N)C(=O)[N]Cc1ccco1 | CS(=O)C(N)C(=O)[N-]Cc1ccco1 | 85.3 |